# Electron affinities of radicals, calculated (gas phase, 298.15 K, ±0.02 eV)

radical,anion,electron affinity (eV)
COc1cnc([N]C(C)=O)cn1,COc1cnc([N-]C(C)=O)cn1,2.887
[CH2]C(=O)Nc1cnc(OC)cn1,[CH2-]C(=O)Nc1cnc(OC)cn1,2.071